## Conformers of Cc1ccc(O)c(B(O)O)c1, calculated (isolated molecules, atoms numbered as in the SMILES, hydrogens last, ±0.1 kcal/mol)

| conformer | shape | ΔE (kcal/mol) |
| --- | --- | --- |
| 1 | C4-C5-O6-H17 -180°; C5-C7-B8-O9 178°; C7-B8-O9-H18 -1°; C7-B8-O10-H19 180°; hydrogen bond O6-H···O10 1.83 Å | 0.00 |
| 2 | C4-C5-O6-H17 -180°; C5-C7-B8-O9 180°; C7-B8-O9-H18 -180°; C7-B8-O10-H19 180°; hydrogen bond O6-H···O10 1.85 Å | 2.76 |